Conformers (calculated, isolated molecules, atoms numbered as in the SMILES, hydrogens last, from a machine-learned potential, ±0.1 kcal/mol):

C#CCC/N=C\CC(=O)O

{"conformer": "1", "shape": "C2-C3-C4-N5 69°; C3-C4-N5-C6 -109°; N5-C6-C7-C8 177°; C6-C7-C8-O9 -5°; C7-C8-O10-H19 179°", "energy_above_the_lowest_kcal_per_mol": 0.00}
{"conformer": "2", "shape": "C2-C3-C4-N5 69°; C3-C4-N5-C6 -102°; N5-C6-C7-C8 140°; C6-C7-C8-O9 14°; C7-C8-O10-H19 -178°", "energy_above_the_lowest_kcal_per_mol": 0.30}
{"conformer": "3", "shape": "C2-C3-C4-N5 -180°; C3-C4-N5-C6 179°; N5-C6-C7-C8 -179°; C6-C7-C8-O9 2°; C7-C8-O10-H19 -180°", "energy_above_the_lowest_kcal_per_mol": 0.33}
{"conformer": "4", "shape": "C2-C3-C4-N5 178°; C3-C4-N5-C6 172°; N5-C6-C7-C8 -96°; C6-C7-C8-O9 105°; C7-C8-O10-H19 177°", "energy_above_the_lowest_kcal_per_mol": 1.19}

C#CCC/N=C/CC(C)=O

{"conformer": "1", "shape": "C2-C3-C4-N5 65°; C3-C4-N5-C6 -107°; N5-C6-C7-C8 -104°; C6-C7-C8-C9 86°", "energy_above_the_lowest_kcal_per_mol": 0.00}
{"conformer": "2", "shape": "C2-C3-C4-N5 67°; C3-C4-N5-C6 -110°; N5-C6-C7-C8 128°; C6-C7-C8-C9 -167°", "energy_above_the_lowest_kcal_per_mol": 0.87}
{"conformer": "3", "shape": "C2-C3-C4-N5 65°; C3-C4-N5-C6 -107°; N5-C6-C7-C8 -129°; C6-C7-C8-C9 159°", "energy_above_the_lowest_kcal_per_mol": 1.03}